Computed conformers (isolated molecules, atoms numbered as in the SMILES, hydrogens last, machine-learned potential, ±0.1 kcal/mol):

CCNC(=O)[C@@H](N)Br

conformer: shape | energy above the lowest (kcal/mol)
1: C1-C2-N3-C4 -79°; C2-N3-C4-O5 -12°; N3-C4-C6-N7 156°; C4-C6-N7-H16 169° | 0.00
2: C1-C2-N3-C4 162°; C2-N3-C4-O5 -9°; N3-C4-C6-N7 157°; C4-C6-N7-H16 39° | 0.63
3: C1-C2-N3-C4 -88°; C2-N3-C4-O5 179°; N3-C4-C6-N7 154°; C4-C6-N7-H16 39° | 2.84
4: C1-C2-N3-C4 83°; C2-N3-C4-O5 0°; N3-C4-C6-N7 15°; C4-C6-N7-H16 73° | 2.99
5: C1-C2-N3-C4 158°; C2-N3-C4-O5 -4°; N3-C4-C6-N7 5°; C4-C6-N7-H16 -166° | 3.37

CC(C)c1cnnc(P(C)C)c1

1: C1-C2-C4-C5 118°; N7-C8-P9-C10 -50° | 0.00
2: C1-C2-C4-C5 -62°; N7-C8-P9-C10 -50° | 0.19
3: C1-C2-C4-C5 130°; N7-C8-P9-C10 11° | 0.41
4: C1-C2-C4-C5 -62°; N7-C8-P9-C10 -20° | 0.51
5: C1-C2-C4-C5 -63°; N7-C8-P9-C10 28° | 0.52

COc1ccc([C@@H](CCCO)OC(C)=O)cc1

1: C1-O2-C3-C4 0°; C5-C6-C7-C8 109°; C6-C7-C8-C9 -81°; C7-C8-C9-C10 -85°; C8-C9-C10-O11 61°; hydrogen bond O11-H···O15 2.02 Å | 0.00
2: C1-O2-C3-C4 -179°; C5-C6-C7-C8 105°; C6-C7-C8-C9 -65°; C7-C8-C9-C10 -73°; C8-C9-C10-O11 72° | 2.23
3: C1-O2-C3-C4 1°; C5-C6-C7-C8 120°; C6-C7-C8-C9 -64°; C7-C8-C9-C10 -177°; C8-C9-C10-O11 -62° | 2.26
4: C1-O2-C3-C4 179°; C5-C6-C7-C8 -58°; C6-C7-C8-C9 -77°; C7-C8-C9-C10 65°; C8-C9-C10-O11 54° | 2.37
5: C1-O2-C3-C4 -1°; C5-C6-C7-C8 -66°; C6-C7-C8-C9 -67°; C7-C8-C9-C10 -180°; C8-C9-C10-O11 58° | 2.49

NC(=O)/C=C/C=C/C=C\[SiH3]

1: H11-N1-C2-O3 -175°; N1-C2-C4-C5 -180°; C4-C5-C6-C7 -180°; C6-C7-C8-C9 -179° | 0.00
2: H11-N1-C2-O3 -10°; N1-C2-C4-C5 20°; C4-C5-C6-C7 -178°; C6-C7-C8-C9 -178° | 1.37
3: H11-N1-C2-O3 -6°; N1-C2-C4-C5 -179°; C4-C5-C6-C7 -180°; C6-C7-C8-C9 37° | 2.74
4: H11-N1-C2-O3 6°; N1-C2-C4-C5 179°; C4-C5-C6-C7 -25°; C6-C7-C8-C9 179° | 2.97

NC(=O)/C=C/C=C\C=C/[SiH3]

1: H11-N1-C2-O3 178°; N1-C2-C4-C5 -180°; C4-C5-C6-C7 -180°; C6-C7-C8-C9 179° | 0.00
2: H11-N1-C2-O3 -156°; N1-C2-C4-C5 22°; C4-C5-C6-C7 -178°; C6-C7-C8-C9 -178° | 1.72
3: H11-N1-C2-O3 179°; N1-C2-C4-C5 -180°; C4-C5-C6-C7 -172°; C6-C7-C8-C9 50° | 2.65
4: H11-N1-C2-O3 158°; N1-C2-C4-C5 -22°; C4-C5-C6-C7 -175°; C6-C7-C8-C9 51° | 3.08
5: H11-N1-C2-O3 -170°; N1-C2-C4-C5 -178°; C4-C5-C6-C7 40°; C6-C7-C8-C9 -172° | 3.24

C#Cc1cncc(C2CC2)c1

conformer: shape; energy above the lowest (kcal/mol)
1: C6-C7-C8-C9 145°; 0.00
2: C6-C7-C8-C9 127°; 1.05